Computed conformers (isolated molecules, atoms numbered as in the SMILES, hydrogens last, machine-learned potential, ±0.4 kJ/mol)

CSCC[C@@H]1CC[C@@H]2C[C@@H](OC(F)(F)F)C[C@H](C(C)(C)C)C[C@H]2C1:

conformer,shape,relative energy (kJ/mol)
1,C1-S2-C3-C4 60°; S2-C3-C4-C5 54°; C3-C4-C5-C6 -179°; C9-C10-O11-C12 -128°; C10-O11-C12-F13 -178°; C4 on C5 axial; C9 on C8 equatorial; C22 on C23 equatorial,0.00
2,C1-S2-C3-C4 -174°; S2-C3-C4-C5 -56°; C3-C4-C5-C6 -55°; C9-C10-O11-C12 -126°; C10-O11-C12-F13 63°; C4 on C5 axial; C9 on C8 equatorial; C22 on C23 equatorial,1.02
3,C1-S2-C3-C4 71°; S2-C3-C4-C5 -176°; C3-C4-C5-C6 -57°; C9-C10-O11-C12 -124°; C10-O11-C12-F13 -177°,2.59
4,C1-S2-C3-C4 177°; S2-C3-C4-C5 171°; C3-C4-C5-C6 -178°; C9-C10-O11-C12 -166°; C10-O11-C12-F13 -83°; C4 on C5 axial; C9 on C8 equatorial; C22 on C23 equatorial,7.57

CSCC[C@@H]1CC[C@@H]2C[C@H](OC(F)(F)F)C[C@H](C(C)(C)C)C[C@H]2C1:

conformer,shape,relative energy (kJ/mol)
1,C1-S2-C3-C4 -70°; S2-C3-C4-C5 -175°; C3-C4-C5-C6 -67°; C9-C10-O11-C12 114°; C10-O11-C12-F13 60°; C4 on C5 axial; C9 on C8 equatorial; C22 on C23 equatorial,0.00
2,C1-S2-C3-C4 59°; S2-C3-C4-C5 53°; C3-C4-C5-C6 -174°; C9-C10-O11-C12 129°; C10-O11-C12-F13 57°,2.03
3,C1-S2-C3-C4 178°; S2-C3-C4-C5 173°; C3-C4-C5-C6 -177°; C9-C10-O11-C12 168°; C10-O11-C12-F13 -40°; C4 on C5 axial; C9 on C8 equatorial; C22 on C23 equatorial,4.82
4,C1-S2-C3-C4 -178°; S2-C3-C4-C5 -175°; C3-C4-C5-C6 -66°; C9-C10-O11-C12 167°; C10-O11-C12-F13 81°; C4 on C5 axial; C9 on C8 equatorial; C22 on C23 equatorial,5.17
5,C1-S2-C3-C4 -62°; S2-C3-C4-C5 -56°; C3-C4-C5-C6 -58°; C9-C10-O11-C12 168°; C10-O11-C12-F13 -38°,7.86

CSCC[C@@H]1CO[C@@]2(NCc3ccccc3)O[C@@H]12:

conformer,shape,relative energy (kJ/mol)
1,C1-S2-C3-C4 179°; S2-C3-C4-C5 -65°; C3-C4-C5-C6 -157°; O7-C8-N9-C10 -44°; C8-N9-C10-C11 -62°,0.00
2,C1-S2-C3-C4 -177°; S2-C3-C4-C5 -62°; C3-C4-C5-C6 -70°; O7-C8-N9-C10 65°; C8-N9-C10-C11 179°,5.19
3,C1-S2-C3-C4 71°; S2-C3-C4-C5 178°; C3-C4-C5-C6 -75°; O7-C8-N9-C10 68°; C8-N9-C10-C11 179°,5.64
4,C1-S2-C3-C4 66°; S2-C3-C4-C5 59°; C3-C4-C5-C6 178°; O7-C8-N9-C10 -56°; C8-N9-C10-C11 -174°,5.80
5,C1-S2-C3-C4 72°; S2-C3-C4-C5 178°; C3-C4-C5-C6 -177°; O7-C8-N9-C10 67°; C8-N9-C10-C11 178°,6.41

CSCCN(O[Si](C)(C)C)C1(/C=N/O)CCCC1:

conformer,shape,relative energy (kJ/mol)
1,C1-S2-C3-C4 77°; S2-C3-C4-N5 -178°; C3-C4-N5-O6 75°; C4-N5-O6-Si7 -122°; N5-O6-Si7-C8 15°,0.00
2,C1-S2-C3-C4 -77°; S2-C3-C4-N5 -71°; C3-C4-N5-O6 -79°; C4-N5-O6-Si7 123°; N5-O6-Si7-C8 -13°,1.53
3,C1-S2-C3-C4 -84°; S2-C3-C4-N5 69°; C3-C4-N5-O6 -159°; C4-N5-O6-Si7 110°; N5-O6-Si7-C8 175°,6.33
4,C1-S2-C3-C4 -71°; S2-C3-C4-N5 -166°; C3-C4-N5-O6 172°; C4-N5-O6-Si7 -109°; N5-O6-Si7-C8 178°,6.54
5,C1-S2-C3-C4 -178°; S2-C3-C4-N5 -179°; C3-C4-N5-O6 -75°; C4-N5-O6-Si7 122°; N5-O6-Si7-C8 112°,10.95

CSCCO[C@@H]1C[C@@H](CO)C[C@H](C(N)=O)C1:

conformer,shape,relative energy (kJ/mol)
1,C1-S2-C3-C4 -73°; S2-C3-C4-O5 -178°; C3-C4-O5-C6 -165°; C4-O5-C6-C7 -65°; C7-C8-C9-O10 -60°; O5 on C6 axial; C9 on C8 equatorial; C13 on C12 axial; hydrogen bond N14-H···O5 1.94 Å,0.00
2,C1-S2-C3-C4 78°; S2-C3-C4-O5 -174°; C3-C4-O5-C6 -172°; C4-O5-C6-C7 -162°; C7-C8-C9-O10 64°; O5 on C6 axial; C9 on C8 equatorial; C13 on C12 axial,1.25
3,C1-S2-C3-C4 -76°; S2-C3-C4-O5 178°; C3-C4-O5-C6 -87°; C4-O5-C6-C7 -80°; C7-C8-C9-O10 -59°; O5 on C6 axial; C9 on C8 equatorial; C13 on C12 axial; hydrogen bond N14-H···O5 1.90 Å,3.14
4,C1-S2-C3-C4 79°; S2-C3-C4-O5 -64°; C3-C4-O5-C6 -171°; C4-O5-C6-C7 -158°; C7-C8-C9-O10 -178°; O5 on C6 axial; C9 on C8 equatorial; C13 on C12 axial,5.36
5,C1-S2-C3-C4 -79°; S2-C3-C4-O5 177°; C3-C4-O5-C6 -107°; C4-O5-C6-C7 -174°; C7-C8-C9-O10 179°; O5 on C6 equatorial; C9 on C8 axial; C13 on C12 equatorial,9.77

CSCCO[C@@H]1C[C@H](CO)C[C@@H](C(N)=O)C1:

conformer,shape,relative energy (kJ/mol)
1,C1-S2-C3-C4 -76°; S2-C3-C4-O5 71°; C3-C4-O5-C6 88°; C4-O5-C6-C7 -153°; C7-C8-C9-O10 -76°; O5 on C6 axial; C9 on C8 axial; C13 on C12 equatorial; hydrogen bond O10-H···O5 1.82 Å,0.00
2,C1-S2-C3-C4 -75°; S2-C3-C4-O5 179°; C3-C4-O5-C6 85°; C4-O5-C6-C7 -153°; C7-C8-C9-O10 -63°; O5 on C6 equatorial; C9 on C8 equatorial; C13 on C12 axial,10.33
3,C1-S2-C3-C4 -90°; S2-C3-C4-O5 62°; C3-C4-O5-C6 -157°; C4-O5-C6-C7 -165°; C7-C8-C9-O10 66°,11.74
4,C1-S2-C3-C4 180°; S2-C3-C4-O5 -175°; C3-C4-O5-C6 -73°; C4-O5-C6-C7 -133°; C7-C8-C9-O10 39°; O5 on C6 axial; C9 on C8 axial; C13 on C12 equatorial; hydrogen bond O10-H···O5 2.16 Å,12.16
5,C1-S2-C3-C4 169°; S2-C3-C4-O5 53°; C3-C4-O5-C6 77°; C4-O5-C6-C7 -146°; C7-C8-C9-O10 61°; O5 on C6 equatorial; C9 on C8 equatorial; C13 on C12 axial,17.25